**Geometry of CO[C@H]1[C@H](Br)[C@@H](P(C)C)[C@@H](C)[C@H]1SC, C10H20BrOPS (computed, gas phase, Å, at the energy minimum)**

Rotational constants (GHz): 0.473, 0.326, 0.232

34
C10H20BrOPS
C 0.52 0.08 -3.78
O -0.17 -0.39 -2.64
C 0.70 -0.66 -1.56
C 1.08 0.65 -0.82
Br 3.02 0.93 -0.83
C 0.51 0.55 0.60
P 0.05 2.18 1.35
C -0.54 1.56 2.98
C 1.69 2.80 1.89
C -0.67 -0.44 0.45
C -1.95 0.19 -0.10
C -0.04 -1.47 -0.50
S -1.11 -2.72 -1.25
C -1.39 -3.72 0.22
H 1.05 1.02 -3.57
H 1.25 -0.66 -4.12
H -0.22 0.25 -4.55
H 1.58 -1.19 -1.93
H 0.68 1.50 -1.36
H 1.26 0.07 1.24
H -1.50 1.05 2.87
H 0.18 0.88 3.43
H -0.68 2.41 3.65
H 2.26 3.16 1.04
H 1.53 3.64 2.57
H 2.27 2.03 2.41
H -0.89 -0.90 1.42
H -1.77 0.72 -1.03
H -2.69 -0.58 -0.30
H -2.37 0.90 0.61
H 0.73 -2.01 0.07
H -2.01 -4.56 -0.09
H -0.46 -4.09 0.63
H -1.93 -3.16 0.99